**Effects of one substituent (computed, gas phase, 298.15 K, machine-learned potential, ±2 kJ/mol)**

Bond dissociation enthalpy

substituent: molecule, product, bond dissociation enthalpy (kJ/mol)
methoxy: COCC(O)CC=O, COCC([O])CC=O + [H], 448
ethyl: CCCC(O)CC=O, CCCC([O])CC=O + [H], 450
phenyl: O=CCC(O)Cc1ccccc1, [O]C(CC=O)Cc1ccccc1 + [H], 452
vinyl: C=CCC(O)CC=O, C=CCC([O])CC=O + [H], 452
H: CC(O)CC=O, CC([O])CC=O + [H], 453
amino: NCC(O)CC=O, NCC([O])CC=O + [H], 454
formyl: O=CCC(O)CC=O, [O]C(CC=O)CC=O + [H], 455
chloro: O=CCC(O)CCl, [O]C(CCl)CC=O + [H], 456
acetamido: CC(=O)NCC(O)CC=O, CC(=O)NCC([O])CC=O + [H], 457
isopropyl: CC(C)CC(O)CC=O, CC(C)CC([O])CC=O + [H], 457
methoxycarbonyl: COC(=O)CC(O)CC=O, COC(=O)CC([O])CC=O + [H], 457
fluoro: O=CCC(O)CF, [O]C(CF)CC=O + [H], 458

Proton affinity

substituent: molecule, product, proton affinity (kJ/mol)
formyl: N#Cc1ccc(CSCC=O)cc1, N#Cc1ccc(C[SH+]CC=O)cc1, 812
H: CSCc1ccc(C#N)cc1, C[SH+]Cc1ccc(C#N)cc1, 822
propynyl: CC#CCSCc1ccc(C#N)cc1, CC#CC[SH+]Cc1ccc(C#N)cc1, 832
ethyl: CCCSCc1ccc(C#N)cc1, CCC[SH+]Cc1ccc(C#N)cc1, 836
allyl: C=CCCSCc1ccc(C#N)cc1, C=CCC[SH+]Cc1ccc(C#N)cc1, 846
benzyl: N#Cc1ccc(CSCCc2ccccc2)cc1, N#Cc1ccc(C[SH+]CCc2ccccc2)cc1, 850

substituent: molecule, product, proton affinity (kJ/mol)
trifluoromethoxy: O=Cc1cccnc1OC(F)(F)F, O=Cc1ccc[nH+]c1OC(F)(F)F, 855
bromo: O=Cc1cccnc1Br, O=Cc1ccc[nH+]c1Br, 882
methylsulfonyl: CS(=O)(=O)c1ncccc1C=O, CS(=O)(=O)c1[nH+]cccc1C=O, 882
formyl: O=Cc1cccnc1C=O, O=Cc1ccc[nH+]c1C=O, 895
H: O=Cc1cccnc1, O=Cc1ccc[nH+]c1, 903
nitroamino: O=Cc1cccnc1N[N+](=O)[O-], O=Cc1ccc[nH+]c1N[N+](=O)[O-], 910
carbamoyl: NC(=O)c1ncccc1C=O, NC(=O)c1[nH+]cccc1C=O, 912
methoxycarbonyl: COC(=O)c1ncccc1C=O, COC(=O)c1[nH+]cccc1C=O, 919
isopropenyl: C=C(C)c1ncccc1C=O, C=C(C)c1[nH+]cccc1C=O, 922
amino: Nc1ncccc1C=O, Nc1[nH+]cccc1C=O, 925
hydroxymethyl: O=Cc1cccnc1CO, O=Cc1ccc[nH+]c1CO, 937
tert-butyl: CC(C)(C)c1ncccc1C=O, CC(C)(C)c1[nH+]cccc1C=O, 939